Computed conformers (gas phase, atoms numbered as in the SMILES, hydrogens last, ±0.4 kJ/mol)

O=C(Nc1ccccc1)[C@H]1CO[C@@H]2CSO[C@H]21:

conformer,shape,ΔE (kJ/mol)
1,O1-C2-N3-C4 -1°; C2-N3-C4-C5 -176°; O1-C2-C10-C11 43°; hydrogen bond N3-H···O16 1.89 Å,0.0
2,O1-C2-N3-C4 179°; C2-N3-C4-C5 -124°; O1-C2-C10-C11 -31°,12.9

O=C(Nc1ccccc1)[C@H]1CO[C@@H]2CSO[C@@H]21:

conformer,shape,ΔE (kJ/mol)
1,O1-C2-N3-C4 0°; C2-N3-C4-C5 0°; O1-C2-C10-C11 146°; hydrogen bond N3-H···O12 2.02 Å,0.0
2,O1-C2-N3-C4 -1°; C2-N3-C4-C5 1°; O1-C2-C10-C11 148°; hydrogen bond N3-H···O12 2.06 Å,2.8
3,O1-C2-N3-C4 -2°; C2-N3-C4-C5 5°; O1-C2-C10-C11 4°,5.9